Computed electron affinities of radicals (isolated molecules, 298.15 K, machine-learned potential, ±2 kJ/mol)

radical: anion, electron affinity (kJ/mol)
- NC(=O)[CH][SiH2]c1ccc(Cl)cc1: NC(=O)[CH-][SiH2]c1ccc(Cl)cc1, 237.6